**Geometry of C[P@](CCS[C@@H]1N[C@H](C=O)CCS1)C(C)(C)c1ccnc(S)n1, C15H24N3OPS3, computed (gas phase, Å, at the energy minimum)**

Rotational constants (GHz): 0.315, 0.135, 0.115

47
C[P@](CCS[C@@H]1N[C@H](C=O)CCS1)C(C)(C)c1ccnc(S)n1
C 2.611 -0.214 0.960
P 1.474 -0.708 2.320
C -0.033 -1.141 1.339
C 0.223 -2.210 0.288
S -1.241 -2.536 -0.722
C -1.541 -0.903 -1.489
N -2.542 -1.123 -2.506
C -2.110 -1.758 -3.750
C -2.047 -3.270 -3.576
O -1.304 -3.983 -4.204
C -0.848 -1.203 -4.407
C 0.326 -1.145 -3.443
S -0.040 -0.039 -2.059
C 0.975 0.971 3.044
C -0.200 0.720 3.992
C 2.172 1.461 3.863
C 0.599 1.941 1.957
C 1.514 2.815 1.364
C 1.059 3.615 0.329
N -0.198 3.585 -0.117
C -0.990 2.724 0.517
S -2.645 2.676 -0.086
N -0.672 1.914 1.524
H 2.124 0.371 0.180
H 3.025 -1.118 0.515
H 3.446 0.351 1.373
H -0.412 -0.240 0.859
H -0.802 -1.489 2.029
H 1.038 -1.929 -0.376
H 0.465 -3.173 0.740
H -1.969 -0.234 -0.744
H -2.996 -0.242 -2.704
H -2.947 -1.623 -4.443
H -2.794 -3.678 -2.875
H -0.597 -1.851 -5.247
H -1.050 -0.202 -4.788
H 0.568 -2.136 -3.058
H 1.211 -0.737 -3.926
H -1.088 0.394 3.460
H 0.076 -0.039 4.725
H -0.448 1.639 4.526
H 2.361 0.764 4.677
H 3.087 1.538 3.278
H 1.958 2.443 4.291
H 2.540 2.875 1.688
H 1.723 4.311 -0.167
H -3.062 1.816 0.850